## Reaction thermochemistry (computed, isolated molecules, 298.15 K, ±0.6 kcal/mol)

reaction: type, heat of reaction (kcal/mol)
- Nc1cccc(C=CCBr)c1 + C = C=Cc1cccc(N)c1 + CCBr: exchange of groups with methane, 4.9
- C=CC=CC(=O)SC + C = C=C + CC=CC(=O)SC: exchange of groups with methane, 8.4
- OCNc1cccc(F)c1 = O=CNc1cccc(F)c1 + [H][H]: loss of hydrogen from the alcohol, 4.6
- O=C(Nc1cccnc1)c1scc2ccccc12 + O[N+](=O)[O-] = O=C(Nc1cncc([N+](=O)[O-])c1)c1scc2ccccc12 + O: nitration of the aromatic ring with nitric acid, -27.9
- CC(C)c1ccc2cc[nH]c2c1 + ClCl = CC(CCl)c1ccc2cc[nH]c2c1 + Cl: chlorination of a saturated carbon, -29.2
- CN(C)c1cc(Br)[nH]n1 + Cl = CN(C)c1cc(Cl)[nH]n1 + Br: exchange of bromine for chlorine, 1.2